Electron affinities of radicals (calculated, gas phase, 298.15 K, from a machine-learned potential, ±1.9 kJ/mol)

radical: anion | electron affinity (kJ/mol)
- C#C[C]1CC1=O: C#C[C-]1CC1=O | 228.2
- [C]#CC1CC1=O: [C-]#CC1CC1=O | 306.9
- O=C1[CH]C(=O)NC(=O)N1: O=c1[cH-]c(=O)[nH]c(=O)[nH]1 | 336.4
- O=C1CC(=O)NC(=O)[N]1: O=C1CC(=O)NC(=O)[N-]1 | 420.6